# Isomers of C10H15N, calculated (isolated molecules, 298.15 K, from a machine-learned potential, ±0.2 kcal/mol)

{"isomer": "CC[C@H]1CCC=C[C@@H]1CC#N", "delta_h_relative_to_the_lowest_isomer_listed_kcal_per_mol": 0.0}
{"isomer": "CC[C@H]1CCC=C[C@H]1CC#N", "delta_h_relative_to_the_lowest_isomer_listed_kcal_per_mol": 0.5}